A distorted molecule, calculated positions (Å), displacements from the relaxed shape (Å), forces (eV/Å, ±0.009) and work on the way back, half of force times distance (eV). Atoms in the order of the SMILES, hydrogens last

**C#C/C=C/C=C/C=C\C(N)=O**

20
positions, displacements, forces, work
C -1.503 5.054 -2.133 0.000 0.000 0.000 0.013 0.037 -0.021 0.000
C -1.656 3.996 -1.570 0.000 0.000 0.000 -0.008 -0.032 0.013 0.000
C -1.855 2.755 -0.908 0.000 0.000 0.000 -0.010 0.012 0.004 0.000
C -0.867 1.860 -0.705 0.000 0.000 0.000 -0.053 0.022 0.001 0.000
C -1.072 0.603 -0.032 0.000 0.000 0.000 0.098 0.096 -0.077 0.000
C -0.082 -0.294 0.169 0.000 0.000 0.000 -1.075 -0.703 0.618 0.000
C -0.409 -1.557 0.875 -0.082 -0.012 0.027 6.401 0.457 -1.806 0.290
C 0.565 -2.519 1.114 0.000 0.000 0.000 -1.879 0.815 0.054 0.000
C 2.001 -2.489 0.744 0.000 0.000 0.000 -0.142 0.180 -0.044 0.000
N 2.695 -3.594 1.142 0.000 0.000 0.000 -0.052 0.016 0.002 0.000
O 2.548 -1.576 0.150 0.000 0.000 0.000 0.047 0.021 -0.022 0.000
H -1.352 5.980 -2.629 0.000 0.000 0.000 -0.012 -0.001 0.005 0.000
H -2.857 2.538 -0.556 0.000 0.000 0.000 0.017 0.004 -0.010 0.000
H 0.132 2.084 -1.057 0.000 0.000 0.000 0.016 0.003 -0.008 0.000
H -2.075 0.382 0.321 0.000 0.000 0.000 0.007 0.025 -0.012 0.000
H 0.922 -0.093 -0.176 0.000 0.000 0.000 0.001 -0.230 0.112 0.000
H -1.347 -1.706 1.181 0.000 0.000 0.000 -3.473 -0.580 1.145 0.000
H 0.218 -3.399 1.639 0.000 0.000 0.000 0.121 -0.144 0.043 0.000
H 3.662 -3.657 0.886 0.000 0.000 0.000 -0.005 0.009 -0.006 0.000
H 2.246 -4.378 1.571 0.000 0.000 0.000 -0.015 -0.007 0.008 0.000

Sum of the work: 0.290 eV. Energy above the relaxed shape: 0.276 eV